# Calculated enthalpies of homolysis (isolated molecules, 298.15 K, some bonds left out, ±0.5 kcal/mol)

## NC(=O)C1CCN(F)C1

{"bond": "C-N", "radicals_formed": "amino radical, [NH2] + O=[C]C1CCN(F)C1", "enthalpy_of_homolysis_kcal_per_mol": 99.9}
{"bond": "C-C", "radicals_formed": "N[C]=O + FN1C[CH]CC1", "enthalpy_of_homolysis_kcal_per_mol": 85.9}
{"bond": "F-N", "radicals_formed": "NC(=O)C1CC[N]C1 + fluorine atom, [F]", "enthalpy_of_homolysis_kcal_per_mol": 69.9}
{"bond": "N-H", "radicals_formed": "[NH]C(=O)C1CCN(F)C1 + hydrogen atom, [H]", "enthalpy_of_homolysis_kcal_per_mol": 112.8}
{"bond": "C-H", "radicals_formed": "NC(=O)[C]1CCN(F)C1 + hydrogen atom, [H]", "enthalpy_of_homolysis_kcal_per_mol": 92.4}
{"bond": "C-H", "radicals_formed": "NC(=O)C1[CH]CN(F)C1 + hydrogen atom, [H]", "enthalpy_of_homolysis_kcal_per_mol": 99.0}

## NC(=O)C1CCN(N)C1

{"bond": "C-N", "radicals_formed": "amino radical, [NH2] + NN1CCC([C]=O)C1", "enthalpy_of_homolysis_kcal_per_mol": 100.7}
{"bond": "C-C", "radicals_formed": "N[C]=O + NN1C[CH]CC1", "enthalpy_of_homolysis_kcal_per_mol": 86.8}
{"bond": "N-N", "radicals_formed": "NC(=O)C1CC[N]C1 + amino radical, [NH2]", "enthalpy_of_homolysis_kcal_per_mol": 62.3}
{"bond": "N-H", "radicals_formed": "[NH]C(=O)C1CCN(N)C1 + hydrogen atom, [H]", "enthalpy_of_homolysis_kcal_per_mol": 114.0}
{"bond": "C-H", "radicals_formed": "NC(=O)[C]1CCN(N)C1 + hydrogen atom, [H]", "enthalpy_of_homolysis_kcal_per_mol": 92.5}
{"bond": "C-H", "radicals_formed": "NC(=O)C1[CH]CN(N)C1 + hydrogen atom, [H]", "enthalpy_of_homolysis_kcal_per_mol": 97.7}
{"bond": "C-H", "radicals_formed": "NC(=O)C1C[CH]N(N)C1 + hydrogen atom, [H]", "enthalpy_of_homolysis_kcal_per_mol": 92.7}
{"bond": "N-H", "radicals_formed": "[NH]N1CCC(C(N)=O)C1 + hydrogen atom, [H]", "enthalpy_of_homolysis_kcal_per_mol": 82.5}
{"bond": "C-H", "radicals_formed": "NC(=O)C1[CH]N(N)CC1 + hydrogen atom, [H]", "enthalpy_of_homolysis_kcal_per_mol": 92.7}

## NC(=O)C1CCN(S)C1

{"bond": "C-N", "radicals_formed": "amino radical, [NH2] + O=[C]C1CCN(S)C1", "enthalpy_of_homolysis_kcal_per_mol": 100.3}
{"bond": "C-C", "radicals_formed": "N[C]=O + SN1C[CH]CC1", "enthalpy_of_homolysis_kcal_per_mol": 86.1}
{"bond": "N-S", "radicals_formed": "NC(=O)C1CC[N]C1 + sulfanyl radical, [SH]", "enthalpy_of_homolysis_kcal_per_mol": 60.8}
{"bond": "N-H", "radicals_formed": "[NH]C(=O)C1CCN(S)C1 + hydrogen atom, [H]", "enthalpy_of_homolysis_kcal_per_mol": 113.4}
{"bond": "C-H", "radicals_formed": "NC(=O)[C]1CCN(S)C1 + hydrogen atom, [H]", "enthalpy_of_homolysis_kcal_per_mol": 92.5}
{"bond": "C-H", "radicals_formed": "NC(=O)C1[CH]CN(S)C1 + hydrogen atom, [H]", "enthalpy_of_homolysis_kcal_per_mol": 97.7}
{"bond": "C-H", "radicals_formed": "NC(=O)C1C[CH]N(S)C1 + hydrogen atom, [H]", "enthalpy_of_homolysis_kcal_per_mol": 93.6}
{"bond": "S-H", "radicals_formed": "NC(=O)C1CCN([S])C1 + hydrogen atom, [H]", "enthalpy_of_homolysis_kcal_per_mol": 70.5}
{"bond": "C-H", "radicals_formed": "NC(=O)C1[CH]N(S)CC1 + hydrogen atom, [H]", "enthalpy_of_homolysis_kcal_per_mol": 92.8}